Computed positions (Å), a molecule relaxed and distorted. Atoms in the order of the SMILES, hydrogens last

CC(=O)NC[C@@H](CN)CO:

Relaxed:
24
positions
C -0.207 -0.643 -3.420
C 0.068 -0.807 -1.947
O -0.341 -1.779 -1.327
N 0.793 0.176 -1.366
C 1.163 0.155 0.038
C 0.213 0.950 0.933
C -1.215 0.411 0.898
N -1.278 -0.965 1.407
C 0.760 1.002 2.358
O 0.972 -0.278 2.916
H 0.173 0.291 -3.829
H 0.248 -1.477 -3.949
H -1.281 -0.697 -3.579
H 1.071 0.957 -1.931
H 1.197 -0.885 0.352
H 2.172 0.556 0.134
H 0.180 1.982 0.563
H -1.829 1.041 1.545
H -1.619 0.500 -0.116
H -2.232 -1.201 1.642
H -0.996 -1.595 0.661
H 1.726 1.511 2.365
H 0.074 1.592 2.977
H 0.184 -0.794 2.680

399 meV higher:
24
positions
C -0.182 -0.636 -3.415
C 0.088 -0.775 -1.911
O -0.376 -1.790 -1.319
N 0.808 0.190 -1.366
C 1.155 0.180 0.053
C 0.213 0.995 0.915
C -1.222 0.388 0.887
N -1.261 -0.930 1.394
C 0.761 0.982 2.386
O 0.973 -0.277 2.946
H 0.185 0.282 -3.847
H 0.226 -1.445 -3.938
H -1.275 -0.691 -3.605
H 1.110 0.955 -1.919
H 1.184 -0.865 0.355
H 2.176 0.569 0.109
H 0.194 1.965 0.572
H -1.827 1.038 1.547
H -1.570 0.520 -0.162
H -2.219 -1.208 1.626
H -1.017 -1.575 0.638
H 1.728 1.524 2.372
H 0.077 1.572 3.006
H 0.212 -0.825 2.676